Distorted molecules: computed positions (Å) and forces (eV/Å, ±0.009); atoms in the order of the SMILES, hydrogens last

# N#CCSSCc1ccc(F)cc1

Energy above the relaxed shape: 4.741 eV

21
positions, forces
N 1.189 -1.275 3.021 -1.935 -0.252 1.649
C 1.959 -1.276 2.183 5.060 1.229 -3.402
C 3.210 -0.967 1.147 -7.632 -8.094 -3.408
S 2.339 -0.412 -0.470 0.907 0.657 1.699
S 2.023 1.544 0.032 -0.693 0.408 -0.190
C 0.263 1.599 0.682 2.080 -5.758 2.038
C -0.651 0.740 -0.088 0.050 2.393 -1.249
C -1.142 -0.438 0.328 -2.415 -3.048 -1.890
C -2.083 -1.246 -0.494 1.338 4.237 -3.213
C -2.489 -0.715 -1.869 11.212 9.151 10.298
F -3.281 -1.237 -2.516 -8.512 -6.131 -7.240
C -1.938 0.700 -2.271 -0.278 -4.221 3.999
C -1.037 1.301 -1.274 -2.750 1.148 -5.997
H 3.565 -2.084 0.734 -0.373 3.065 1.647
H 3.844 -0.355 1.536 3.961 3.652 2.202
H 0.276 1.137 1.705 0.483 0.242 -0.634
H -0.054 2.510 0.912 -1.014 4.347 -0.093
H -0.766 -0.747 1.257 0.014 -1.006 1.154
H -2.411 -2.227 -0.374 -0.349 -1.383 1.104
H -2.408 1.063 -3.178 0.639 0.631 0.110
H -0.747 2.318 -1.698 0.207 -1.267 1.414

# C[Si](C)(C)/C=C/C=C/C=C/[N+](=O)[O-]

Energy above the relaxed shape: 1.083 eV

28
positions, forces
C 3.917 0.962 0.467 -0.395 -0.664 0.106
Si 2.167 1.515 0.720 -0.417 1.242 0.510
C 1.639 1.372 2.522 -0.367 -1.044 -0.290
C 2.052 3.368 0.303 -3.159 -1.294 -2.080
C 1.016 0.580 -0.386 -1.090 -0.270 0.985
C -0.097 -0.072 0.116 0.872 0.574 -3.088
C -0.989 -0.764 -0.855 0.292 -0.019 2.740
C -2.034 -1.510 -0.466 -0.777 -0.842 0.014
C -2.880 -2.276 -1.367 0.147 0.778 0.136
C -3.991 -2.898 -0.976 -0.069 -0.976 -0.243
N -4.790 -3.619 -2.025 -1.885 -0.331 8.191
O -4.437 -3.503 -3.108 0.449 -0.350 -5.582
O -5.768 -4.266 -1.492 1.725 0.997 -2.115
H 4.604 1.604 0.987 0.353 -0.056 0.693
H 4.029 -0.116 0.692 0.222 0.652 0.108
H 4.184 1.108 -0.557 0.049 -0.082 -0.950
H 1.594 0.305 2.793 0.328 0.160 0.040
H 0.593 1.691 2.695 0.746 0.454 0.013
H 2.395 1.848 3.158 -0.530 0.084 0.024
H 0.990 3.807 0.475 1.603 -0.937 -0.543
H 2.373 3.553 -0.743 -0.400 -0.008 0.474
H 2.648 3.926 0.898 2.158 1.691 2.020
H 1.185 0.675 -1.468 -0.279 -0.482 0.321
H -0.347 -0.034 1.155 -0.065 -0.241 0.422
H -0.689 -0.776 -1.856 0.342 0.233 -1.451
H -2.327 -1.636 0.570 0.293 0.420 0.157
H -2.666 -2.274 -2.418 0.137 0.080 -0.390
H -4.279 -3.121 0.043 -0.284 0.230 -0.223